## Bond dissociation enthalpies (calculated, isolated molecules, 298.15 K, some bonds left out, machine-learned potential, ±0.6 kcal/mol)

### COC(=O)c1cccc2cc(S(C)(=O)=O)[nH]c12

| bond | radicals formed | bond dissociation enthalpy (kcal/mol) |
| --- | --- | --- |
| C-S | COC(=O)c1cccc2cc([S](=O)=O)[nH]c12 + [CH3] (methyl radical) | 72.5 |
| C-S | COC(=O)c1cccc2c[c][nH]c12 + C[S](=O)=O | 87.9 |
| C-O | [CH3] (methyl radical) + CS(=O)(=O)c1cc2cccc(C([O])=O)c2[nH]1 | 90.1 |
| C-H | [CH2]OC(=O)c1cccc2cc(S(C)(=O)=O)[nH]c12 + [H] (hydrogen atom) | 99.5 |
| N-H | COC(=O)c1cccc2c1[N]C(S(C)(=O)=O)=C2 + [H] (hydrogen atom) | 101.5 |
| C-O | C[O] (methoxy radical) + CS(=O)(=O)c1cc2cccc([C]=O)c2[nH]1 | 101.8 |
| C-H | [CH2]S(=O)(=O)c1cc2cccc(C(=O)OC)c2[nH]1 + [H] (hydrogen atom) | 103.7 |
| C-C | CO[C]=O + CS(=O)(=O)c1cc2ccc[c]c2[nH]1 | 112.7 |
| C-H | COC(=O)c1cc[c]c2cc(S(C)(=O)=O)[nH]c12 + [H] (hydrogen atom) | 113.5 |
| C-H | COC(=O)c1c[c]cc2cc(S(C)(=O)=O)[nH]c12 + [H] (hydrogen atom) | 113.6 |
| C-H | COC(=O)c1[c]ccc2cc(S(C)(=O)=O)[nH]c12 + [H] (hydrogen atom) | 114.2 |
| C-H | COC(=O)c1cccc2[c]c(S(C)(=O)=O)[nH]c12 + [H] (hydrogen atom) | 121.4 |

### Cc1ccc(CN(C=O)CC(F)F)cc1

| bond | radicals formed | bond dissociation enthalpy (kcal/mol) |
| --- | --- | --- |
| C-N | [CH2]c1ccc(C)cc1 + O=C[N]CC(F)F | 84.7 |
| C-H | Cc1ccc([CH]N(C=O)CC(F)F)cc1 + [H] (hydrogen atom) | 87.7 |
| C-C | [CH2]N(C=O)Cc1ccc(C)cc1 + F[CH]F | 88.8 |
| C-H | [CH2]c1ccc(CN(C=O)CC(F)F)cc1 + [H] (hydrogen atom) | 91.3 |
| C-H | Cc1ccc(CN([C]=O)CC(F)F)cc1 + [H] (hydrogen atom) | 95.1 |
| C-N | Cc1ccc(C[N]CC(F)F)cc1 + [CH]=O (formyl radical) | 95.6 |
| C-N | Cc1ccc(C[N]C=O)cc1 + [CH2]C(F)F | 96.1 |
| C-H | Cc1ccc(CN([CH]C(F)F)C=O)cc1 + [H] (hydrogen atom) | 97.0 |
| C-C | Cc1cc[c]cc1 + [CH2]N(C=O)CC(F)F | 97.8 |
| C-H | Cc1ccc(CN(C=O)C[C](F)F)cc1 + [H] (hydrogen atom) | 103.0 |
| C-C | [CH3] (methyl radical) + O=CN(Cc1cc[c]cc1)CC(F)F | 103.7 |
| C-H | Cc1[c]cc(CN(C=O)CC(F)F)cc1 + [H] (hydrogen atom) | 112.8 |
| C-H | Cc1c[c]c(CN(C=O)CC(F)F)cc1 + [H] (hydrogen atom) | 113.0 |
| C-F | Cc1ccc(CN(C=O)C[CH]F)cc1 + [F] (fluorine atom) | 121.5 |

### O=[N+]([O-])C1(S(=O)(=O)c2nnc3cncnc3n2)CN1

| bond | radicals formed | bond dissociation enthalpy (kcal/mol) |
| --- | --- | --- |
| C-S | O=[N+]([O-])[C]1CN1 + O=[S](=O)c1nnc2cncnc2n1 | 73.3 |
| C-S | O=[N+]([O-])C1([S](=O)=O)CN1 + [c]1nnc2cncnc2n1 | 73.9 |
| N-H | O=[N+]([O-])C1(S(=O)(=O)c2nnc3cncnc3n2)C[N]1 + [H] (hydrogen atom) | 100.1 |
| C-H | O=[N+]([O-])C1(S(=O)(=O)c2nnc3cncnc3n2)[CH]N1 + [H] (hydrogen atom) | 107.2 |
| C-H | O=[N+]([O-])C1(S(=O)(=O)c2nnc3[c]ncnc3n2)CN1 + [H] (hydrogen atom) | 107.9 |
| C-H | O=[N+]([O-])C1(S(=O)(=O)c2nnc3cn[c]nc3n2)CN1 + [H] (hydrogen atom) | 110.1 |